**Conformers (computed, isolated molecules, atoms numbered as in the SMILES, hydrogens last, machine-learned potential, ±0.1 kcal/mol)**

CN(C)[C@@H]1NC(=O)[C@@H]1Br

conformer: shape; energy above the lowest (kcal/mol)
- 1: C1-N2-C4-N5 -93°; 0.00
- 2: C1-N2-C4-N5 48°; 0.07
- 3: C1-N2-C4-N5 -179°; 0.08

CN(C)[C@@H]1NC(=O)[C@H]1Br

- 1: C1-N2-C4-N5 58°; 0.00
- 2: C1-N2-C4-N5 44°; 0.68
- 3: C1-N2-C4-N5 174°; 0.82

CN(C)[C@@H]1NC(=O)[C@@H]1C(=O)O

conformer: shape | energy above the lowest (kcal/mol)
- 1: C1-N2-C4-N5 -179°; C6-C8-C9-O10 99°; C8-C9-O11-H21 -14°; hydrogen bond O11-H···N2 1.77 Å | 0.00
- 2: C1-N2-C4-N5 -55°; C6-C8-C9-O10 169°; C8-C9-O11-H21 -178° | 1.48
- 3: C1-N2-C4-N5 -54°; C6-C8-C9-O10 -160°; C8-C9-O11-H21 -3°; hydrogen bond O11-H···O7 1.98 Å | 1.98

CN(C)[C@@H]1NC(=O)[C@H]1C(=O)O

- 1: C1-N2-C4-N5 58°; C6-C8-C9-O10 73°; C8-C9-O11-H21 176° | 0.00
- 2: C1-N2-C4-N5 45°; C6-C8-C9-O10 77°; C8-C9-O11-H21 176° | 0.26
- 3: C1-N2-C4-N5 -65°; C6-C8-C9-O10 145°; C8-C9-O11-H21 9°; hydrogen bond O11-H···O7 2.04 Å | 1.02
- 4: C1-N2-C4-N5 -65°; C6-C8-C9-O10 78°; C8-C9-O11-H21 176° | 1.04